# Geometry and vibrations (calculated, isolated molecules, Å, at the energy minimum)

## CN(C)/C=C(/C#N)C1CC1, C8H12N2

22
CN(C)/C=C(/C#N)C1CC1 C8H12N2
H 2.62 -1.94 0.34
H 1.54 -3.34 0.38
C -0.18 1.63 -1.38
H 0.86 1.57 -1.13
H 0.97 -0.98 -1.69
H -0.42 1.47 -2.42
C -0.66 0.56 0.94
N -1.35 1.90 3.05
C 0.11 -0.54 1.16
H 1.74 -2.34 1.82
N 0.55 -1.51 0.32
C -1.16 1.11 -0.36
H -1.84 3.09 -1.10
H 0.28 -2.59 -1.42
C -1.02 2.59 -0.59
C 0.25 -1.55 -1.09
H -0.74 -1.16 -1.28
H -0.54 3.16 0.18
H 0.41 -0.71 2.19
H -2.07 0.66 -0.75
C 1.68 -2.32 0.73
C -1.04 1.28 2.11

Vibrational wavenumbers, cm⁻¹: 31, 89, 106, 140, 150, 165, 195, 213, 292, 330, 372, 406, 485, 548, 562, 623, 756, 804, 841, 883, 930, 944, 957, 1060, 1084, 1086, 1093, 1128, 1136, 1140, 1172, 1195, 1205, 1232, 1307, 1358, 1434, 1447, 1459, 1473, 1480, 1488, 1499, 1514, 1514, 1540, 1686, 2250, 3009, 3021, 3084, 3091, 3137, 3140, 3141, 3154, 3170, 3178, 3230, 3248
Zero-point energy: 117.8 kcal/mol
Entropy at 298.15 K (vibrations below 60 cm^-1 counted as 60): 431.2 J/(mol K)
Rotational constants (GHz): 1.823, 0.992, 0.687

## CN(C)/C=C(\C#N)C1CC1, C8H12N2

22
CN(C)/C=C(\C#N)C1CC1 C8H12N2
C -0.92 0.54 -1.71
C 1.74 2.11 0.40
H 1.87 1.41 -1.69
H -1.99 -2.98 -0.18
H 1.23 3.71 -1.07
H -1.09 -1.87 2.37
H 1.12 -0.49 0.81
C -0.37 -2.31 1.67
C 1.18 1.50 -0.86
C -1.70 -1.95 -0.35
C 0.27 -0.58 0.14
H -0.58 -3.37 1.59
N -0.46 -1.70 0.36
H 2.79 2.37 0.40
C 0.14 0.43 -0.77
H 0.63 -2.17 2.07
H -0.19 3.07 -0.12
N -1.76 0.70 -2.50
H -2.51 -1.30 -0.01
H -1.56 -1.80 -1.42
C 0.81 2.91 -0.48
H 1.35 1.77 1.34

Vibrational wavenumbers, cm⁻¹: 46, 59, 107, 143, 149, 180, 192, 217, 288, 358, 395, 417, 432, 518, 589, 638, 789, 810, 842, 859, 919, 944, 963, 1056, 1063, 1082, 1091, 1128, 1138, 1144, 1170, 1187, 1203, 1240, 1297, 1401, 1406, 1421, 1457, 1471, 1479, 1492, 1504, 1512, 1513, 1534, 1689, 2247, 3002, 3018, 3090, 3107, 3136, 3145, 3147, 3153, 3163, 3173, 3233, 3247
Zero-point energy: 117.8 kcal/mol
Entropy at 298.15 K (vibrations below 60 cm^-1 counted as 60): 433.4 J/(mol K)
Rotational constants (GHz): 1.914, 0.940, 0.664

## CN(C)/C=C(/C1CC1)C(C)(C)C, C11H21N

33
CN(C)/C=C(/C1CC1)C(C)(C)C C11H21N
C -0.36 0.03 2.28
C -1.79 -1.01 -2.19
H -1.63 1.85 -0.38
H 2.58 -0.70 1.65
H 0.62 0.51 2.29
H 0.31 -1.28 -2.85
H 3.01 1.15 -1.50
C 2.98 0.00 0.92
C -1.04 0.21 0.92
C 2.41 1.64 -0.71
H -0.24 -1.02 2.52
C 1.06 -0.27 -0.42
H 1.58 2.17 -1.19
C -1.14 1.70 0.59
N 1.88 0.68 0.25
H -0.15 2.15 0.55
H -2.74 -1.49 -2.37
H 3.60 0.73 1.44
H -3.02 -0.26 0.11
C -0.24 -0.51 -0.18
H -0.98 0.49 3.06
H 1.56 -0.84 -1.21
H -0.64 -2.83 -2.77
C -0.96 -1.50 -1.03
H 3.04 2.36 -0.20
H -2.99 0.21 1.81
H -2.46 -1.40 1.33
H 3.61 -0.55 0.21
C -2.46 -0.35 1.04
H -1.39 -2.33 -0.49
H -1.75 0.04 -2.41
H -1.73 2.21 1.35
C -0.54 -1.81 -2.44

Vibrational wavenumbers, cm⁻¹: 44, 72, 93, 108, 138, 189, 212, 248, 258, 265, 277, 283, 294, 323, 354, 368, 386, 392, 426, 496, 509, 554, 659, 696, 791, 838, 852, 884, 894, 925, 945, 950, 951, 959, 1037, 1050, 1053, 1063, 1065, 1080, 1099, 1121, 1139, 1162, 1198, 1204, 1227, 1233, 1247, 1258, 1277, 1313, 1369, 1386, 1393, 1416, 1424, 1437, 1465, 1470, 1481, 1490, 1495, 1496, 1503, 1503, 1505, 1513, 1517, 1517, 1533, 1702, 2943, 2949, 3023, 3026, 3034, 3053, 3074, 3075, 3091, 3093, 3104, 3122, 3124, 3127, 3133, 3138, 3146, 3149, 3154, 3227, 3244
Zero-point energy: 188.9 kcal/mol
Entropy at 298.15 K (vibrations below 60 cm^-1 counted as 60): 484.9 J/(mol K)
Rotational constants (GHz): 1.095, 0.753, 0.560

## CN(C)/C=C(\C1CC1)P(C)C, C9H18NP

29
CN(C)/C=C(\C1CC1)P(C)C C9H18NP
H -2.33 0.14 -2.33
H 1.44 2.59 -0.93
C 0.59 2.12 -0.46
C 2.40 0.14 1.26
H 1.56 -1.27 3.43
H 2.30 0.41 0.22
H -1.60 2.07 -0.74
P -1.64 -1.45 -0.56
H 0.49 2.29 0.60
H 0.24 -0.14 3.80
C -2.82 -0.43 -1.54
C -0.67 1.98 -1.27
C 1.21 -0.23 3.31
H 0.74 0.38 -1.81
C -0.37 -0.27 -0.03
H -0.53 -1.15 1.85
H 0.06 -2.85 -1.59
H -0.41 -1.54 -2.70
H -3.54 -1.11 -2.00
C 0.17 0.76 -0.96
C 0.05 -0.45 1.25
C -0.78 -2.26 -1.97
H 2.87 -0.85 1.33
H -1.47 -2.94 -2.47
H -3.36 0.25 -0.89
N 1.10 0.15 1.92
H 1.91 0.43 3.82
H -0.67 2.35 -2.28
H 3.06 0.87 1.74

Vibrational wavenumbers, cm⁻¹: 36, 70, 91, 112, 143, 167, 188, 198, 212, 223, 238, 254, 262, 292, 315, 364, 415, 423, 468, 596, 689, 717, 752, 809, 825, 826, 862, 874, 889, 912, 928, 944, 965, 1054, 1062, 1078, 1084, 1093, 1126, 1132, 1146, 1176, 1208, 1225, 1260, 1309, 1323, 1348, 1376, 1432, 1446, 1465, 1470, 1472, 1472, 1478, 1482, 1498, 1504, 1510, 1513, 1522, 1660, 2973, 2976, 3024, 3031, 3085, 3088, 3107, 3117, 3119, 3125, 3127, 3127, 3138, 3141, 3146, 3181, 3230, 3243
Zero-point energy: 160.1 kcal/mol
Entropy at 298.15 K (vibrations below 60 cm^-1 counted as 60): 488.5 J/(mol K)
Rotational constants (GHz): 1.306, 0.645, 0.522

## CN(C)/C=C(/C1CC1)[S@](C)=O, C8H15NOS

26
CN(C)/C=C(/C1CC1)[S@](C)=O C8H15NOS
C -2.53 1.29 -0.09
C 2.24 -0.77 1.39
H -2.38 1.32 0.98
H -2.85 -1.50 -0.09
H 2.26 -1.81 1.07
C -2.02 -2.20 -0.01
H 4.08 0.78 0.29
H -0.80 2.63 -0.46
H -2.32 -3.08 0.55
C -1.48 0.55 -0.89
H -1.65 -2.49 -0.99
H 3.13 1.30 -1.11
O -1.34 -0.90 2.16
S -0.69 -1.44 0.93
C -0.34 -0.10 -0.18
H -3.55 1.21 -0.42
H -1.86 0.03 -1.76
C -1.57 2.05 -0.96
H -1.95 2.49 -1.87
H 1.43 -0.64 2.11
C 0.91 0.39 -0.34
H 3.69 -0.38 -0.99
H 3.18 -0.55 1.90
C 3.31 0.48 -0.42
N 2.09 0.16 0.29
H 1.00 1.17 -1.09

Vibrational wavenumbers, cm⁻¹: 50, 52, 76, 107, 143, 158, 178, 207, 239, 249, 279, 308, 326, 368, 383, 424, 466, 535, 608, 673, 718, 792, 841, 852, 900, 938, 948, 954, 972, 1045, 1054, 1079, 1087, 1095, 1128, 1137, 1139, 1167, 1178, 1204, 1234, 1289, 1327, 1376, 1402, 1425, 1457, 1458, 1472, 1475, 1478, 1490, 1505, 1511, 1512, 1535, 1675, 3001, 3015, 3047, 3084, 3091, 3126, 3129, 3132, 3144, 3146, 3151, 3153, 3162, 3233, 3248
Zero-point energy: 139.4 kcal/mol
Entropy at 298.15 K (vibrations below 60 cm^-1 counted as 60): 474.4 J/(mol K)
Rotational constants (GHz): 1.213, 0.760, 0.545

## CN(C)/C=C(/C=O)C1CC1, C8H13NO

23
CN(C)/C=C(/C=O)C1CC1 C8H13NO
C -0.20 0.04 -2.61
H -2.31 -0.10 -0.34
H -0.97 0.78 1.42
H 0.05 1.79 2.44
H 1.51 1.10 -1.23
C -1.40 -0.67 -0.50
H 2.15 2.54 1.67
C 0.03 0.91 1.81
C -1.12 -1.75 0.51
C 0.74 0.74 -0.56
C 2.26 1.60 1.11
H -0.92 -2.55 -1.55
N 0.97 1.09 0.72
H -0.08 -1.96 0.74
H 2.87 1.79 0.23
H -2.63 -2.45 -0.96
H 0.70 0.52 -3.03
C -1.62 -2.11 -0.86
H -1.80 -1.85 1.35
H 0.28 0.04 2.42
C -0.27 0.05 -1.16
H 2.79 0.89 1.75
O -1.03 -0.45 -3.36

Vibrational wavenumbers, cm⁻¹: 45, 68, 104, 127, 156, 174, 197, 218, 255, 327, 381, 387, 405, 514, 568, 726, 772, 802, 839, 885, 933, 950, 954, 1012, 1060, 1077, 1094, 1105, 1131, 1133, 1142, 1174, 1202, 1212, 1230, 1311, 1355, 1429, 1445, 1457, 1464, 1471, 1486, 1490, 1497, 1514, 1516, 1544, 1680, 1729, 2874, 3016, 3024, 3074, 3081, 3133, 3136, 3137, 3146, 3158, 3189, 3223, 3251
Zero-point energy: 124.6 kcal/mol
Entropy at 298.15 K (vibrations below 60 cm^-1 counted as 60): 435.8 J/(mol K)
Rotational constants (GHz): 2.019, 0.924, 0.681